## Computed isomers (gas phase, 298.15 K)

### C7H12BNO4 (±0.6 kcal/mol)

isomer,enthalpy above the lowest of these (kcal/mol)
C=C[C@H](CC(=O)O)N/C=C\B(O)O,0.0
C=C[C@H](NC(C)=O)O/C=C\B(O)O,8.2
C=C[C@H](N/C=C\OC(C)=O)B(O)O,16.8

### C10H12BrNO2 (±0.6 kcal/mol)

isomer,enthalpy above the lowest of these (kcal/mol)
O=C(OC1CCCC1)n1ccc(Br)c1,20.4
CCC[C@H](Br)c1ccc([N+](=O)[O-])cc1,77.9
Nc1ccc([C@H](Br)CCC(=O)O)cc1,0.0
CC(=O)O[C@H](Br)Cc1ccc(N)cc1,8.4
CN(C)COC(=O)c1cccc(Br)c1,24.1
Br[C@H]1COC[C@@H]1COc1cccnc1,46.5
O=C(O)CCC[C@H](Br)c1ccncc1,8.3
COc1ccc(CNC(=O)CBr)cc1,22.9

### C10H12O (±0.2 kcal/mol)

isomer,enthalpy above the lowest of these (kcal/mol)
OCC[C@H]1C=CC2=CC=C[C@@H]21,0.0
OCC[C@H]1C=CC2=CC=C[C@H]21,0.2

### C7H11FO (±0.19 kcal/mol)

isomer,enthalpy above the lowest of these (kcal/mol)
CO/C=C\[C@H]1C[C@@H]1CF,0.6
CO/C=C/[C@H]1C[C@@H]1CF,0.0
CO/C=C/[C@H]1C[C@H]1CF,0.1
CO/C=C\[C@H]1C[C@H]1CF,2.1

### C11H8FN7O2 (±0.3 kcal/mol)

isomer,enthalpy above the lowest of these (kcal/mol)
C=C(/C(F)=C/c1cnncc1/C=N\c1nnc[nH]1)[N+](=O)[O-],5.3
C=C(/C(F)=C/c1cnncc1/C=N/c1nnc[nH]1)[N+](=O)[O-],0.0
C=C(/C(F)=C\c1cnncc1/C=N/c1nnc[nH]1)[N+](=O)[O-],2.1
C=C(/C(F)=C\c1cnncc1/C=N\c1nnc[nH]1)[N+](=O)[O-],5.5

### C16H21N3O2S (±0.3 kcal/mol)

isomer,enthalpy above the lowest of these (kcal/mol)
CCC(=O)[C@H]1CNC[C@@](Cc2ccc3nnsc3c2)(OC)C1,1.7
CCC(=O)[C@H]1CNC[C@](Cc2ccc3nnsc3c2)(OC)C1,0.0

### C8H11N (±0.19 kcal/mol)

isomer,enthalpy above the lowest of these (kcal/mol)
CC#C/C=C\C=N\CC,0.1
CC#C/C=C\C=N/CC,4.2
CC#C/C=C/C=N/CC,0.0
CC#C/C=C/C=N\CC,3.7

### C8H13FO2 (±0.2 kcal/mol)

isomer,enthalpy above the lowest of these (kcal/mol)
CC(=O)O[C@H]1CC[C@@H](CF)C1,0.0
CC(=O)O[C@H]1CC[C@H](CF)C1,0.1